**Conformers (computed, isolated molecules, atoms numbered as in the SMILES, hydrogens last, machine-learned potential, ±0.4 kJ/mol)**

**O/N=C/[C@H]1ONCC[C@@H]2COCC[C@@H]21**

conformer: shape, energy above the lowest (kJ/mol)
1: H15-O1-N2-C3 -180°; N2-C3-C4-O5 -133°; C8 on C9 axial; C4 on C14 equatorial, 0.00
2: H15-O1-N2-C3 178°; N2-C3-C4-O5 132°; C8 on C9 axial; C4 on C14 equatorial, 0.93

**O/N=C\[C@H]1ONCC[C@H]2COCC[C@H]21**

1: H15-O1-N2-C3 -178°; N2-C3-C4-O5 161°; C8 on C9 axial; C4 on C14 equatorial, 0.00
2: H15-O1-N2-C3 179°; N2-C3-C4-O5 71°; C8 on C9 axial; C4 on C14 equatorial, 6.08
3: H15-O1-N2-C3 -177°; N2-C3-C4-O5 157°, 7.37